Calculated forces (±0.009 eV/Å), one bond to hydrogen stretched or pressed. Atoms in the order of the SMILES, hydrogens last

molecule,bond,relaxed length (Å),length (Å),"force on H, away from its neighbour (eV/Å)",energy above the relaxed shape (eV)
C[S@](=O)[C@H](O)C(=O)CCCl,C1–H11,1.087,1.196,-2.726,0.164
C#CCC[C@H](N)OC(F)(F)F,C4–H15,1.088,1.197,-2.659,0.160